Computed isomers (gas phase, 298.15 K):

C6H6ClNS (±0.018 eV):

| isomer | enthalpy above the lowest of these (eV) |
| --- | --- |
| Clc1nc(C2CC2)cs1 | 0.962 |
| Clc1csc(C2CC2)n1 | 0.797 |
| Clc1cc2c([nH]1)CCS2 | 0.416 |
| CSc1ncccc1Cl | 0.007 |
| CSc1ccnc(Cl)c1 | 0.000 |

C8H12F3NOS (±0.01 eV):

| isomer | enthalpy above the lowest of these (eV) |
| --- | --- |
| N[C@H]1CCC[C@@H]2S[C@H]2[C@H]1OC(F)(F)F | 0.496 |
| N[C@H]1CCC[C@H]2S[C@@H]2[C@@H]1OC(F)(F)F | 0.490 |
| N[C@H]1CCC[C@H]2S[C@@H]2[C@H]1OC(F)(F)F | 0.463 |
| N[C@H]1CCC[C@H]2S[C@H]2[C@@H]1OC(F)(F)F | 0.000 |

C9H17F2N (±0.01 eV):

| isomer | enthalpy above the lowest of these (eV) |
| --- | --- |
| CC(C)(C)[C@H]1CNC[C@H]1C(F)F | 0.257 |
| CC(C)(C)[C@H]1CNC[C@@H]1C(F)F | 0.000 |

C13H15F3O (±0.012 eV):

| isomer | enthalpy above the lowest of these (eV) |
| --- | --- |
| CC(C)[C@H]1OCc2ccccc2[C@H]1C(F)(F)F | 0.024 |
| CC(C)[C@H]1OCc2ccccc2[C@@H]1C(F)(F)F | 0.000 |

C8H11N (±0.008 eV):

| isomer | enthalpy above the lowest of these (eV) |
| --- | --- |
| C=C(C#CC)/C=C\CN | 0.126 |
| C=C(C#CC)/C=C/CN | 0.000 |

C9H13ClO2 (±0.01 eV):

| isomer | enthalpy above the lowest of these (eV) |
| --- | --- |
| C=CO[C@H](/C=C\CCl)CC(C)=O | 0.033 |
| C=CO[C@H](/C=C/CCl)CC(C)=O | 0.000 |

C10H19N3O7S (±0.013 eV):

| isomer | enthalpy above the lowest of these (eV) |
| --- | --- |
| CO[C@]1(CN)[C@H](/C=C\NO)[C@H]([N+](=O)[O-])OC[C@H]1S(C)(=O)=O | 0.257 |
| CO[C@]1(CN)[C@@H](/C=C\NO)[C@H]([N+](=O)[O-])OC[C@H]1S(C)(=O)=O | 0.078 |
| CO[C@]1(CN)[C@@H](/C=C/NO)[C@H]([N+](=O)[O-])OC[C@H]1S(C)(=O)=O | 0.052 |
| CO[C@]1(CN)[C@@H](/C=C/NO)[C@@H]([N+](=O)[O-])OC[C@@H]1S(C)(=O)=O | 0.000 |

C10H10ClNO2 (±0.01 eV):

| isomer | enthalpy above the lowest of these (eV) |
| --- | --- |
| NC(=O)[C@H](O)/C=C\c1ccc(Cl)cc1 | 0.082 |
| NC(=O)[C@H](O)/C=C/c1ccc(Cl)cc1 | 0.000 |